## Vibrations, calculated (gas phase, harmonic)

### COC(=O)c1nc(Cc2ccccc2)cs1, C12H11NO2S

Harmonic vibrations (cm^-1): 19, 27, 52, 56, 104, 107, 156, 189, 221, 251, 260, 307, 332, 371, 410, 470, 480, 509, 578, 628, 633, 645, 712, 722, 769, 778, 788, 819, 846, 861, 894, 933, 943, 965, 989, 992, 1006, 1019, 1050, 1100, 1133, 1169, 1172, 1185, 1199, 1199, 1225, 1230, 1278, 1333, 1348, 1362, 1381, 1472, 1482, 1488, 1497, 1499, 1508, 1535, 1553, 1633, 1655, 1770, 3045, 3066, 3087, 3149, 3170, 3171, 3185, 3186, 3196, 3207, 3252
Zero-point energy: 544 kJ/mol
Entropy at 298.15 K (vibrations below 60 cm^-1 counted as 60): 509.2 J/(mol K)
Rotational constants (GHz): 1.533, 0.196, 0.186

### COC(=O)c1nc(OC(C)=O)cs1, C7H7NO4S

Harmonic vibrations (cm^-1): 24, 49, 65, 87, 92, 116, 154, 186, 218, 290, 304, 304, 344, 385, 492, 523, 562, 594, 688, 703, 735, 768, 791, 826, 906, 922, 977, 1004, 1053, 1072, 1135, 1165, 1185, 1225, 1262, 1353, 1363, 1412, 1473, 1480, 1487, 1493, 1498, 1507, 1551, 1772, 1817, 3068, 3070, 3146, 3152, 3187, 3188, 3308
Zero-point energy: 368 kJ/mol
Entropy at 298.15 K (vibrations below 60 cm^-1 counted as 60): 483.4 J/(mol K)
Rotational constants (GHz): 1.701, 0.350, 0.291

### COC(=O)c1nc(OC)cs1, C6H7NO3S

Harmonic vibrations (cm^-1): 53, 80, 105, 108, 156, 178, 220, 238, 284, 308, 352, 436, 480, 524, 616, 680, 738, 752, 775, 830, 893, 965, 988, 1069, 1139, 1185, 1186, 1202, 1224, 1232, 1344, 1368, 1446, 1478, 1497, 1497, 1504, 1508, 1514, 1577, 1769, 3054, 3068, 3132, 3151, 3171, 3186, 3272
Zero-point energy: 344 kJ/mol
Entropy at 298.15 K (vibrations below 60 cm^-1 counted as 60): 437.8 J/(mol K)
Rotational constants (GHz): 1.611, 0.664, 0.473